Computed conformers (gas phase, atoms numbered as in the SMILES, hydrogens last, ±0.1 kcal/mol)

CN(C)CC=N

conformer	shape	energy above the lowest (kcal/mol)
1	C1-N2-C4-C5 78°; N2-C4-C5-N6 14°	0.00
2	C1-N2-C4-C5 -167°; N2-C4-C5-N6 -131°	0.44
3	C1-N2-C4-C5 169°; N2-C4-C5-N6 132°	1.11
4	C1-N2-C4-C5 66°; N2-C4-C5-N6 0°	2.67

16
CN(C)CC=N conformer 1, 0.00 kcal/mol
C 0.1749 -1.3726 0.5162
N -0.1352 0.0482 0.4836
C 0.5169 0.7303 1.5869
C 0.2456 0.6273 -0.7877
C -0.7446 0.3228 -1.8857
N -1.9173 -0.1351 -1.7283
H -0.1839 -1.8018 1.4497
H 1.2575 -1.5559 0.4415
H -0.3182 -1.8813 -0.3094
H 0.2426 1.7834 1.5814
H 0.1868 0.2937 2.5279
H 1.6135 0.6535 1.5385
H 1.2492 0.3024 -1.1086
H 0.2951 1.7141 -0.6816
H -0.4080 0.5420 -2.8983
H -2.0750 -0.2709 -0.7261

16
CN(C)CC=N conformer 2, 0.44 kcal/mol
C 0.1993 0.2773 -1.9455
N 0.3213 0.3997 -0.5043
C 1.4456 -0.3915 -0.0317
C -0.9078 -0.0204 0.1489
C -0.9165 0.3853 1.5904
N -1.2172 -0.4428 2.5078
H 0.0096 -0.7598 -2.2622
H -0.6176 0.9024 -2.3013
H 1.1211 0.6137 -2.4168
H 1.3292 -1.4585 -0.2760
H 1.5410 -0.3010 1.0485
H 2.3629 -0.0281 -0.4913
H -1.7406 0.4839 -0.3482
H -1.0791 -1.1049 0.0843
H -0.6550 1.4293 1.7806
H -1.1964 0.0153 3.4168

16
CN(C)CC=N conformer 3, 1.11 kcal/mol
C -1.3217 -0.5478 -1.2903
N -0.0513 -0.4080 -0.6031
C 0.6627 0.7564 -1.0974
C -0.2510 -0.3201 0.8312
C 1.0510 -0.4445 1.5720
N 1.4759 0.3108 2.5018
H -1.1458 -0.6442 -2.3601
H -1.8326 -1.4438 -0.9425
H -1.9829 0.3172 -1.1272
H 1.6197 0.8538 -0.5885
H 0.8501 0.6403 -2.1630
H 0.0931 1.6863 -0.9430
H -0.8948 -1.1504 1.1325
H -0.7539 0.6164 1.1296
H 1.6781 -1.2816 1.2693
H 0.8034 1.0591 2.6786

16
CN(C)CC=N conformer 4, 2.67 kcal/mol
C -0.2458 -1.5924 0.4335
N -0.2226 -0.6291 -0.6531
C 1.1172 -0.4104 -1.1696
C -0.9528 0.5830 -0.3791
C -0.4723 1.5070 0.7112
N 0.5635 1.2812 1.4134
H -1.2767 -1.7516 0.7499
H 0.1429 -2.5422 0.0662
H 0.3451 -1.2832 1.3011
H 1.8117 -0.0153 -0.4220
H 1.0702 0.2861 -2.0071
H 1.5060 -1.3578 -1.5425
H -1.0043 1.1751 -1.2991
H -1.9890 0.3201 -0.1407
H -1.0952 2.3987 0.8499
H 0.7021 2.0306 2.0879

c1cc2c([nH]1)CC[C@@H]1CCC[C@@H]1S2

conformer	shape	energy above the lowest (kcal/mol)
1	differs in other angles	0.00
2	differs in other angles	0.19